Calculated geometry (isolated molecules, Å, at the energy minimum):

34
C14H15N3O2
N 1.5927 1.3730 4.2198
C 0.0029 -0.0662 1.1867
N -2.0584 0.3476 -1.1587
H -0.9302 -4.0184 -3.0390
C 2.1324 -0.6127 2.3639
H 2.3857 -1.3975 1.6642
O -0.2719 -1.0088 -1.7935
H 0.1778 -0.8260 0.4369
C 2.9549 -0.3003 3.4137
C -0.7800 0.2891 -1.8149
H 1.2680 0.8794 -1.1697
C 0.9464 0.1265 2.2253
C -0.4604 1.9027 3.1471
H 1.0651 1.1160 -3.6414
C -2.1675 0.5478 0.0931
C 0.3468 1.3039 -1.5537
H -1.5126 -1.5989 -3.3318
H 0.0295 2.1471 -0.9477
C -1.1342 -1.9891 -2.3872
N 2.6861 0.6766 4.3219
H -1.9818 -2.1762 -1.7265
C 0.7213 1.1217 3.2005
H 0.0695 -3.6065 -1.6427
C -1.1270 0.7136 1.1360
H 3.8846 -0.8216 3.5864
C 0.2602 1.5605 -3.0578
H 0.0844 2.5858 -3.3731
C -0.3151 -3.2386 -2.5926
H -0.6134 2.6479 3.9142
O -0.9511 0.7746 -3.1455
H -3.1883 0.6284 0.4666
H 0.5268 -3.0393 -3.2525
C -1.3660 1.6878 2.1475
H -2.2774 2.2699 2.1047

Structure: CCO[C@@]1(/N=C\c2ccc3nnccc3c2)CCO1